**Bond dissociation enthalpies (calculated, gas phase, 298.15 K, from a machine-learned potential, ±3 kJ/mol)**

**NC(=O)N1CCC(c2ccccc2)CC1**

| bond | radicals formed | bond dissociation enthalpy (kJ/mol) |
| --- | --- | --- |
| C-H | NC(=O)N1CC[C](c2ccccc2)CC1 + hydrogen atom ([H]) | 370 |
| C-N | N[C]=O + c1ccc(C2CC[N]CC2)cc1 | 375 |
| C-H | NC(=O)N1[CH]CC(c2ccccc2)CC1 + hydrogen atom ([H]) | 389 |
| C-N | amino radical ([NH2]) + O=[C]N1CCC(c2ccccc2)CC1 | 395 |
| C-H | NC(=O)N1C[CH]C(c2ccccc2)CC1 + hydrogen atom ([H]) | 421 |
| C-C | NC(=O)N1CC[CH]CC1 + phenyl radical ([c]1ccccc1) | 426 |
| N-H | [NH]C(=O)N1CCC(c2ccccc2)CC1 + hydrogen atom ([H]) | 445 |
| C-H | NC(=O)N1CCC(c2[c]cccc2)CC1 + hydrogen atom ([H]) | 471 |
| C-H | NC(=O)N1CCC(c2c[c]ccc2)CC1 + hydrogen atom ([H]) | 471 |
| C-H | NC(=O)N1CCC(c2cc[c]cc2)CC1 + hydrogen atom ([H]) | 472 |

**C=CCC(C)(C)C(C)C**

| bond | radicals formed | bond dissociation enthalpy (kJ/mol) |
| --- | --- | --- |
| C-C | allyl radical ([CH2]C=C) + C[C](C)C(C)C | 295 |
| C-C | C=CC[C](C)C + isopropyl radical (C[CH]C) | 345 |
| C-C | C=CC[C](C)C(C)C + methyl radical ([CH3]) | 359 |
| C-C | C=CCC(C)(C)[CH]C + methyl radical ([CH3]) | 361 |
| C-H | C=C[CH]C(C)(C)C(C)C + hydrogen atom ([H]) | 367 |
| C-H | C=CCC(C)(C)[C](C)C + hydrogen atom ([H]) | 402 |
| C-C | vinyl radical ([CH]=C) + [CH2]C(C)(C)C(C)C | 419 |
| C-H | [CH2]C(C)C(C)(C)CC=C + hydrogen atom ([H]) | 422 |
| C-H | [CH2]C(C)(CC=C)C(C)C + hydrogen atom ([H]) | 423 |
| C-H | C=[C]CC(C)(C)C(C)C + hydrogen atom ([H]) | 448 |
| C-H | [CH]=CCC(C)(C)C(C)C + hydrogen atom ([H]) | 464 |

**CC(C)(C)c1ccnc(Cc2ccccc2)c1**

| bond | radicals formed | bond dissociation enthalpy (kJ/mol) |
| --- | --- | --- |
| C-C | methyl radical ([CH3]) + C[C](C)c1ccnc(Cc2ccccc2)c1 | 321 |
| C-H | CC(C)(C)c1ccnc([CH]c2ccccc2)c1 + hydrogen atom ([H]) | 344 |
| C-C | CC(C)(C)c1c[c]ncc1 + benzyl radical ([CH2]c1ccccc1) | 367 |
| C-C | [CH2]c1cc(C(C)(C)C)ccn1 + phenyl radical ([c]1ccccc1) | 387 |
| C-C | tert-butyl radical (C[C](C)C) + [c]1ccnc(Cc2ccccc2)c1 | 415 |
| C-H | [CH2]C(C)(C)c1ccnc(Cc2ccccc2)c1 + hydrogen atom ([H]) | 429 |
| C-H | CC(C)(C)c1c[c]nc(Cc2ccccc2)c1 + hydrogen atom ([H]) | 446 |
| C-H | CC(C)(C)c1[c]c(Cc2ccccc2)ncc1 + hydrogen atom ([H]) | 468 |
| C-H | CC(C)(C)c1[c]cnc(Cc2ccccc2)c1 + hydrogen atom ([H]) | 471 |
| C-H | CC(C)(C)c1ccnc(Cc2c[c]ccc2)c1 + hydrogen atom ([H]) | 471 |
| C-H | CC(C)(C)c1ccnc(Cc2[c]cccc2)c1 + hydrogen atom ([H]) | 472 |
| C-H | CC(C)(C)c1ccnc(Cc2cc[c]cc2)c1 + hydrogen atom ([H]) | 472 |